**Effects of one substituent, computed (isolated molecules, 298.15 K, ±1.9 kJ/mol)**

**Bond dissociation enthalpy**

| substituent | molecule | product | bond dissociation enthalpy (kJ/mol) |
| --- | --- | --- | --- |
| isopropyl | CC(C)c1ccccc1F | CC(C)c1[c]cccc1F + [H] | 469.0 |
| vinyl | C=Cc1ccccc1F | C=Cc1[c]cccc1F + [H] | 470.2 |
| benzyl | Fc1ccccc1Cc1ccccc1 | Fc1ccc[c]c1Cc1ccccc1 + [H] | 471.7 |
| ethyl | CCc1ccccc1F | CCc1[c]cccc1F + [H] | 471.8 |
| methoxy | COc1ccccc1F | COc1[c]cccc1F + [H] | 471.9 |
| methyl | Cc1ccccc1F | Cc1[c]cccc1F + [H] | 472.2 |
| amino | Nc1ccccc1F | Nc1[c]cccc1F + [H] | 474.9 |
| hydroxymethyl | OCc1ccccc1F | OCc1[c]cccc1F + [H] | 474.9 |
| methylthio | CSc1ccccc1F | CSc1[c]cccc1F + [H] | 475.3 |
| acetamido | CC(=O)Nc1ccccc1F | CC(=O)Nc1[c]cccc1F + [H] | 475.5 |
| bromo | Fc1ccccc1Br | Fc1ccc[c]c1Br + [H] | 477.3 |
| methoxycarbonyl | COC(=O)c1ccccc1F | COC(=O)c1[c]cccc1F + [H] | 478.7 |
| trifluoromethyl | Fc1ccccc1C(F)(F)F | Fc1ccc[c]c1C(F)(F)F + [H] | 478.9 |
| chloro | Fc1ccccc1Cl | Fc1ccc[c]c1Cl + [H] | 479.2 |
| acetyl | CC(=O)c1ccccc1F | CC(=O)c1[c]cccc1F + [H] | 479.8 |
| cyano | N#Cc1ccccc1F | N#Cc1[c]cccc1F + [H] | 480.5 |
| acetoxy | CC(=O)Oc1ccccc1F | CC(=O)Oc1[c]cccc1F + [H] | 480.6 |
| formyl | O=Cc1ccccc1F | O=Cc1[c]cccc1F + [H] | 481.9 |
| fluoro | Fc1ccccc1F | Fc1[c]cccc1F + [H] | 482.3 |
| nitro | O=[N+]([O-])c1ccccc1F | O=[N+]([O-])c1[c]cccc1F + [H] | 483.8 |

| substituent | molecule | product | bond dissociation enthalpy (kJ/mol) |
| --- | --- | --- | --- |
| methoxycarbonyl | COC(=O)CC(=O)OC[N+](=O)[O-] | COC(=O)CC(=O)O[CH][N+](=O)[O-] + [H] | 411.5 |
| methylsulfonyl | CS(=O)(=O)CC(=O)OC[N+](=O)[O-] | CS(=O)(=O)CC(=O)O[CH][N+](=O)[O-] + [H] | 413.9 |
| dimethylamino | CN(C)CC(=O)OC[N+](=O)[O-] | CN(C)CC(=O)O[CH][N+](=O)[O-] + [H] | 415.3 |
| methylthio | CSCC(=O)OC[N+](=O)[O-] | CSCC(=O)O[CH][N+](=O)[O-] + [H] | 415.6 |
| cyclopropyl | O=C(CC1CC1)OC[N+](=O)[O-] | O=C(CC1CC1)O[CH][N+](=O)[O-] + [H] | 415.8 |
| tert-butyl | CC(C)(C)CC(=O)OC[N+](=O)[O-] | CC(C)(C)CC(=O)O[CH][N+](=O)[O-] + [H] | 415.8 |
| phenyl | O=C(Cc1ccccc1)OC[N+](=O)[O-] | O=C(Cc1ccccc1)O[CH][N+](=O)[O-] + [H] | 415.9 |
| carboxy | O=C(O)CC(=O)OC[N+](=O)[O-] | O=C(O)CC(=O)O[CH][N+](=O)[O-] + [H] | 416.1 |
| methoxy | COCC(=O)OC[N+](=O)[O-] | COCC(=O)O[CH][N+](=O)[O-] + [H] | 416.6 |
| aminomethyl | NCCC(=O)OC[N+](=O)[O-] | NCCC(=O)O[CH][N+](=O)[O-] + [H] | 416.8 |
| H | CC(=O)OC[N+](=O)[O-] | CC(=O)O[CH][N+](=O)[O-] + [H] | 416.9 |
| vinyl | C=CCC(=O)OC[N+](=O)[O-] | C=CCC(=O)O[CH][N+](=O)[O-] + [H] | 417.0 |
| dimethylphosphoryl | CP(C)(=O)CC(=O)OC[N+](=O)[O-] | CP(C)(=O)CC(=O)O[CH][N+](=O)[O-] + [H] | 417.1 |
| benzyl | O=C(CCc1ccccc1)OC[N+](=O)[O-] | O=C(CCc1ccccc1)O[CH][N+](=O)[O-] + [H] | 418.0 |
| ethynyl | C#CCC(=O)OC[N+](=O)[O-] | C#CCC(=O)O[CH][N+](=O)[O-] + [H] | 418.4 |
| acetyl | CC(=O)CC(=O)OC[N+](=O)[O-] | CC(=O)CC(=O)O[CH][N+](=O)[O-] + [H] | 419.1 |
| fluoro | O=C(CF)OC[N+](=O)[O-] | O=C(CF)O[CH][N+](=O)[O-] + [H] | 419.3 |
| dimethoxyphosphoryl | COP(=O)(CC(=O)OC[N+](=O)[O-])OC | COP(=O)(CC(=O)O[CH][N+](=O)[O-])OC + [H] | 420.8 |
| cyano | N#CCC(=O)OC[N+](=O)[O-] | N#CCC(=O)O[CH][N+](=O)[O-] + [H] | 421.6 |
| nitro | O=C(C[N+](=O)[O-])OC[N+](=O)[O-] | O=C(C[N+](=O)[O-])O[CH][N+](=O)[O-] + [H] | 423.3 |

**Proton affinity**

| substituent | molecule | product | proton affinity (kJ/mol) |
| --- | --- | --- | --- |
| cyano | N#CC(N)(O)CC=O | N#CC([NH3+])(O)CC=O | 848.8 |
| trifluoromethoxy | NC(O)(CC=O)OC(F)(F)F | [NH3+]C(O)(CC=O)OC(F)(F)F | 868.4 |
| mercapto | NC(O)(S)CC=O | [NH3+]C(O)(S)CC=O | 898.8 |
| H | NC(O)CC=O | [NH3+]C(O)CC=O | 903.8 |
| isopropyl | CC(C)C(N)(O)CC=O | CC(C)C([NH3+])(O)CC=O | 923.5 |
| propargyl | C#CCC(N)(O)CC=O | C#CCC([NH3+])(O)CC=O | 928.0 |
| 4-aminophenyl | Nc1ccc(C(N)(O)CC=O)cc1 | Nc1ccc(C([NH3+])(O)CC=O)cc1 | 943.1 |